# Bond lengths and angles of O=C[C@H](CO)C1CCC1 (computed, isolated molecules, atoms numbered as in the SMILES, hydrogens last)

{"bond": "O1=C2", "length_angstrom": 1.212}
{"bond": "C2-C3", "length_angstrom": 1.504}
{"bond": "C3-C4", "length_angstrom": 1.523}
{"bond": "C4-O5", "length_angstrom": 1.414}
{"bond": "C3-C6", "length_angstrom": 1.524}
{"bond": "C6-C7", "length_angstrom": 1.544}
{"bond": "C7-C8", "length_angstrom": 1.545}
{"bond": "C8-C9", "length_angstrom": 1.544}
{"bond": "C9-C6", "length_angstrom": 1.547}
{"bond": "C2-H10", "length_angstrom": 1.104}
{"bond": "C3-H11", "length_angstrom": 1.098}
{"bond": "C4-H12", "length_angstrom": 1.089}
{"bond": "C4-H13", "length_angstrom": 1.093}
{"bond": "O5-H14", "length_angstrom": 0.962}
{"bond": "C6-H15", "length_angstrom": 1.091}
{"bond": "C7-H16", "length_angstrom": 1.087}
{"bond": "C7-H17", "length_angstrom": 1.091}
{"bond": "C8-H18", "length_angstrom": 1.087}
{"bond": "C8-H19", "length_angstrom": 1.088}
{"bond": "C9-H20", "length_angstrom": 1.088}
{"bond": "C9-H21", "length_angstrom": 1.091}

{"angle": "O1-C2-C3", "value_degrees": 124.3}
{"angle": "C2-C3-C4", "value_degrees": 111.6}
{"angle": "C2-C3-C6", "value_degrees": 109.2}
{"angle": "C4-C3-C6", "value_degrees": 112.7}
{"angle": "C3-C4-O5", "value_degrees": 112.4}
{"angle": "C3-C6-C7", "value_degrees": 118.2}
{"angle": "C3-C6-C9", "value_degrees": 119.5}
{"angle": "C7-C6-C9", "value_degrees": 88.2}
{"angle": "C6-C7-C8", "value_degrees": 88.1}
{"angle": "C7-C8-C9", "value_degrees": 88.3}
{"angle": "C8-C9-C6", "value_degrees": 88.0}